**Conformers (computed, gas phase, atoms numbered as in the SMILES, hydrogens last, ±0.004 eV)**

**O[C@@H](c1nccc2ccnnc12)[C@@H]1CC[C@@H]2SCC[C@H]2N1**

| conformer | shape | energy above the lowest (eV) |
| --- | --- | --- |
| 1 | H22-O1-C2-C3 -55°; O1-C2-C3-N4 -135°; O1-C2-C13-C14 176°; C2 on C13 axial; S17 on C16 equatorial; C19 on C20 equatorial; hydrogen bond O1-H···N11 2.00 Å | 0.000 |
| 2 | H22-O1-C2-C3 -26°; O1-C2-C3-N4 29°; O1-C2-C13-C14 -61°; C2 on C13 axial; S17 on C16 equatorial; C19 on C20 equatorial; hydrogen bond O1-H···N4 2.05 Å | 0.078 |
| 3 | H22-O1-C2-C3 -17°; O1-C2-C3-N4 21°; O1-C2-C13-C14 62°; C2 on C13 axial; S17 on C16 equatorial; C19 on C20 equatorial; hydrogen bond O1-H···N4 2.00 Å | 0.105 |
| 4 | H22-O1-C2-C3 -48°; O1-C2-C3-N4 -144°; O1-C2-C13-C14 58°; C2 on C13 axial; S17 on C16 equatorial; C19 on C20 equatorial; hydrogen bond O1-H···N11 1.95 Å | 0.149 |
| 5 | H22-O1-C2-C3 63°; O1-C2-C3-N4 129°; O1-C2-C13-C14 63°; C2 on C13 axial; S17 on C16 equatorial; C19 on C20 equatorial; hydrogen bond O1-H···N11 2.02 Å; hydrogen bond N21-H···N4 2.28 Å | 0.150 |

**O[C@@H](c1nccc2ccnnc12)[C@@H]1CC[C@H]2SCC[C@H]2N1**

| conformer | shape | energy above the lowest (eV) |
| --- | --- | --- |
| 1 | H22-O1-C2-C3 -35°; O1-C2-C3-N4 36°; O1-C2-C13-C14 178°; C2 on C13 equatorial; S17 on C16 equatorial; C19 on C20 axial; hydrogen bond O1-H···N4 2.12 Å | 0.000 |
| 2 | H22-O1-C2-C3 -28°; O1-C2-C3-N4 30°; O1-C2-C13-C14 -58°; C2 on C13 equatorial; S17 on C16 equatorial; C19 on C20 axial; hydrogen bond O1-H···N4 2.08 Å | 0.003 |
| 3 | H22-O1-C2-C3 -61°; O1-C2-C3-N4 29°; O1-C2-C13-C14 61°; C2 on C13 equatorial; S17 on C16 equatorial; C19 on C20 axial | 0.046 |
| 4 | H22-O1-C2-C3 -83°; O1-C2-C3-N4 43°; O1-C2-C13-C14 70°; C2 on C13 equatorial; S17 on C16 equatorial; C19 on C20 axial; hydrogen bond O1-H···N21 2.17 Å; hydrogen bond N21-H···N4 2.30 Å | 0.047 |
| 5 | H22-O1-C2-C3 -12°; O1-C2-C3-N4 11°; O1-C2-C13-C14 60°; hydrogen bond O1-H···N4 1.95 Å | 0.063 |

**O[C@@H](c1nccc2ccnnc12)[C@H]1CC[C@@H]2SCC[C@H]2N1**

| conformer | shape | energy above the lowest (eV) |
| --- | --- | --- |
| 1 | H22-O1-C2-C3 -30°; O1-C2-C3-N4 32°; O1-C2-C13-C14 61°; C2 on C13 equatorial; S17 on C16 equatorial; C19 on C20 equatorial; hydrogen bond O1-H···N4 2.09 Å | 0.000 |
| 2 | H22-O1-C2-C3 -14°; O1-C2-C3-N4 14°; O1-C2-C13-C14 -67°; C2 on C13 equatorial; S17 on C16 equatorial; C19 on C20 equatorial; hydrogen bond O1-H···N4 1.98 Å | 0.004 |
| 3 | H22-O1-C2-C3 -43°; O1-C2-C3-N4 -143°; O1-C2-C13-C14 166°; C2 on C13 equatorial; S17 on C16 equatorial; C19 on C20 equatorial; hydrogen bond O1-H···N11 1.90 Å | 0.028 |
| 4 | H22-O1-C2-C3 -17°; O1-C2-C3-N4 24°; O1-C2-C13-C14 175°; C2 on C13 equatorial; S17 on C16 equatorial; C19 on C20 equatorial; hydrogen bond O1-H···N4 1.99 Å | 0.046 |
| 5 | H22-O1-C2-C3 -87°; O1-C2-C3-N4 52°; O1-C2-C13-C14 -177°; C2 on C13 equatorial; S17 on C16 equatorial; C19 on C20 equatorial; hydrogen bond O1-H···N21 2.14 Å; hydrogen bond N21-H···N4 2.28 Å | 0.068 |

**O[C@@H](c1nccc2nnccc12)[C@@H]1CCc2n[nH]nc21**

| conformer | shape | energy above the lowest (eV) |
| --- | --- | --- |
| 1 | H21-O1-C2-C3 -21°; O1-C2-C3-N4 27°; O1-C2-C13-C14 -71°; hydrogen bond O1-H···N4 2.01 Å | 0.000 |
| 2 | H21-O1-C2-C3 -14°; O1-C2-C3-N4 15°; O1-C2-C13-C14 47°; hydrogen bond O1-H···N4 1.95 Å | 0.040 |
| 3 | H21-O1-C2-C3 -27°; O1-C2-C3-N4 31°; O1-C2-C13-C14 -60°; hydrogen bond O1-H···N4 2.06 Å | 0.090 |
| 4 | H21-O1-C2-C3 -180°; O1-C2-C3-N4 -136°; O1-C2-C13-C14 175°; hydrogen bond O1-H···N19 2.29 Å | 0.093 |
| 5 | H21-O1-C2-C3 -173°; O1-C2-C3-N4 118°; O1-C2-C13-C14 171°; hydrogen bond O1-H···N19 2.19 Å | 0.093 |